Isomers, calculated (isolated molecules, 298.15 K)

C6H8N2 (±0.8 kJ/mol)

isomer: relative enthalpy (kJ/mol)
- N#C/C(=C\N)C1CC1: 0
- N#C/C(=C/N)C1CC1: 1

C5H7NO4 (±0.8 kJ/mol)

- CO[C@@H](C=O)/C=C/[N+](=O)[O-]: 0
- CO[C@@H](C=O)/C=C\[N+](=O)[O-]: 7

C9H12O4 (±1 kJ/mol)

- CC(=O)[C@@H](O)[C@@H](O)Cc1ccco1: 0
- CC(=O)[C@@H](O)[C@H](O)Cc1ccco1: 2

C5H8O5 (±1.9 kJ/mol)

- CC(=O)OOC(=O)CCO: 229
- COC(=O)CC(=O)OCO: 10
- CC(=O)COC(=O)COO: 304
- COCC(=O)OOC(C)=O: 295
- CC(=O)OCC(=O)OCO: 0
- COOCC(=O)OCC=O: 371
- CC(=O)OCOOC(C)=O: 234
- COCC(=O)OCC(=O)O: 47